# Heats of reaction, computed (gas phase, 298.15 K, machine-learned potential, ±0.8 kcal/mol)

reaction: type, reaction enthalpy (kcal/mol), Gibbs energy of reaction (kcal/mol), log10 K
- Clc1ccncc1-c1ccccc1 + O[N+](=O)[O-] -> O=[N+]([O-])c1cccc(-c2cnccc2Cl)c1 + O: nitration of the aromatic ring with nitric acid, -29.9, -28.3, 20.7
- Clc1ccncc1-c1ccccc1 + ClCl -> Clc1cncc(-c2ccccc2)c1Cl + Cl: chlorination of the aromatic ring, -26.5, -25.9, 19.0
- Clc1ccncc1-c1ccccc1 + O[N+](=O)[O-] -> O=[N+]([O-])c1ccc(-c2cnccc2Cl)cc1 + O: nitration of the aromatic ring with nitric acid, -30.0, -28.5, 20.9
- Clc1ccncc1-c1ccccc1 + ClCl -> Clc1ccc(-c2cnccc2Cl)cc1 + Cl: chlorination of the aromatic ring, -29.2, -28.7, 21.0
- Clc1ccncc1Br + O[N+](=O)[O-] -> O=[N+]([O-])c1cncc(Br)c1Cl + O: nitration of the aromatic ring with nitric acid, -20.4, -19.2, 14.1
- Clc1ccncc1Br + ClCl -> Clc1cncc(Br)c1Cl + Cl: chlorination of the aromatic ring, -26.1, -25.6, 18.8
- Clc1ccncc1Br + ClCl -> Clc1ccnc(Cl)c1Br + Cl: chlorination of the aromatic ring, -28.0, -27.4, 20.1
- Clc1ccncc1Br + O[N+](=O)[O-] -> O=[N+]([O-])c1nccc(Cl)c1Br + O: nitration of the aromatic ring with nitric acid, -22.5, -21.4, 15.7
- Clc1ccncc1Br + Cl -> Clc1ccncc1Cl + Br: exchange of bromine for chlorine, 1.2, 1.2, -0.9
- Clc1ccncc1C1CC1 + ClCl -> Clc1cncc(C2CC2)c1Cl + Cl: chlorination of the aromatic ring, -26.7, -26.2, 19.2
- Clc1ccncc1C1CC1 + [H][H] -> CCCc1cnccc1Cl: opening of the three-membered ring with hydrogen, -36.9, -29.1, 21.4
- Clc1ccncc1C1CC1 + ClCl -> Clc1ccncc1C1CC1Cl + Cl: chlorination of a saturated carbon, -27.9, -27.3, 20.0
- Clc1ccncc1C1CC1 + [H][H] -> CC(C)c1cnccc1Cl: opening of the three-membered ring with hydrogen, -36.8, -28.6, 21.0
- Clc1ccncc1C1CC1 + ClCl -> Clc1ccncc1C1(Cl)CC1 + Cl: chlorination of a saturated carbon, -27.8, -27.0, 19.8
- Clc1ccncc1C1CC1 + ClCl -> Clc1ccnc(Cl)c1C1CC1 + Cl: chlorination of the aromatic ring, -28.7, -27.8, 20.4
- Clc1ccncc1C1CC1 + O[N+](=O)[O-] -> O=[N+]([O-])c1cc(Cl)c(C2CC2)cn1 + O: nitration of the aromatic ring with nitric acid, -27.9, -26.6, 19.5
- Clc1ccncc1C1CC1 + O[N+](=O)[O-] -> O=[N+]([O-])c1nccc(Cl)c1C1CC1 + O: nitration of the aromatic ring with nitric acid, -25.9, -24.5, 17.9
- Clc1ccncc1Cc1ccccc1 + ClCl -> Clc1cccc(Cc2cnccc2Cl)c1 + Cl: chlorination of the aromatic ring, -29.5, -28.7, 21.1
- Clc1ccncc1Cc1ccccc1 + C -> Cc1ccccc1 + Cc1cnccc1Cl: exchange of groups with methane, 2.1, -1.2, 0.9
- Clc1ccncc1Cc1ccccc1 + O[N+](=O)[O-] -> O=[N+]([O-])c1cncc(Cc2ccccc2)c1Cl + O: nitration of the aromatic ring with nitric acid, -21.8, -20.2, 14.8
- Clc1ccncc1Cc1ccccc1 + O[N+](=O)[O-] -> O=[N+]([O-])c1ccc(Cc2cnccc2Cl)cc1 + O: nitration of the aromatic ring with nitric acid, -30.7, -29.0, 21.3
- Clc1ccncc1Cc1ccccc1 + ClCl -> Clc1ccncc1C(Cl)c1ccccc1 + Cl: chlorination of a saturated carbon, -26.7, -26.0, 19.0
- Clc1ccncc1Cc1ccccc1 + ClCl -> Clc1ccc(Cc2cnccc2Cl)cc1 + Cl: chlorination of the aromatic ring, -29.4, -28.7, 21.0
- Clc1ccncc1Cl + O[N+](=O)[O-] -> O=[N+]([O-])c1nccc(Cl)c1Cl + O: nitration of the aromatic ring with nitric acid, -22.3, -21.3, 15.6
- Clc1ccncc1Cl + ClCl -> Clc1cc(Cl)c(Cl)cn1 + Cl: chlorination of the aromatic ring, -29.4, -28.9, 21.2
- Clc1ccncc1Cl + ClCl -> Clc1ccnc(Cl)c1Cl + Cl: chlorination of the aromatic ring, -28.1, -27.5, 20.2
- Clc1ccncc1Cl + O[N+](=O)[O-] -> O=[N+]([O-])c1cc(Cl)c(Cl)cn1 + O: nitration of the aromatic ring with nitric acid, -26.5, -25.2, 18.5
- Clc1cnccc1Br + O[N+](=O)[O-] -> O=[N+]([O-])c1cncc(Cl)c1Br + O: nitration of the aromatic ring with nitric acid, -20.5, -19.3, 14.1
- Clc1cnccc1Br + ClCl -> Clc1cc(Br)c(Cl)cn1 + Cl: chlorination of the aromatic ring, -29.4, -29.0, 21.2
- Clc1cnccc1Br + Cl -> Clc1ccncc1Cl + Br: exchange of bromine for chlorine, 1.0, 1.0, -0.7
- Clc1cnccc1Br + ClCl -> Clc1cncc(Cl)c1Br + Cl: chlorination of the aromatic ring, -26.1, -25.2, 18.5
- Clc1cnccc1Br + O[N+](=O)[O-] -> O=[N+]([O-])c1nccc(Br)c1Cl + O: nitration of the aromatic ring with nitric acid, -22.4, -21.3, 15.6
- FC(F)(F)c1ccncc1-c1ccccc1 + O[N+](=O)[O-] -> O=[N+]([O-])c1nccc(C(F)(F)F)c1-c1ccccc1 + O: nitration of the aromatic ring with nitric acid, -24.9, -23.7, 17.4
- FC(F)(F)c1ccncc1-c1ccccc1 + C -> Cc1ccncc1-c1ccccc1 + FC(F)F: exchange of groups with methane, 1.1, -0.9, 0.6
- FC(F)(F)c1ccncc1-c1ccccc1 + ClCl -> FC(F)(F)c1ccncc1-c1ccc(Cl)cc1 + Cl: chlorination of the aromatic ring, -29.1, -28.4, 20.9
- FC(F)(F)c1ccncc1-c1ccccc1 + O[N+](=O)[O-] -> O=[N+]([O-])c1cncc(-c2ccccc2)c1C(F)(F)F + O: nitration of the aromatic ring with nitric acid, -19.8, -17.9, 13.1
- FC(F)(F)c1ccncc1-c1ccccc1 + ClCl -> FC(F)(F)c1ccncc1-c1cccc(Cl)c1 + Cl: chlorination of the aromatic ring, -29.4, -28.5, 20.9
- FC(F)(F)c1ccncc1C(F)(F)F + O[N+](=O)[O-] -> O=[N+]([O-])c1nccc(C(F)(F)F)c1C(F)(F)F + O: nitration of the aromatic ring with nitric acid, -19.0, -17.3, 12.7
- FC(F)(F)c1ccncc1C(F)(F)F + ClCl -> FC(F)(F)c1cnc(Cl)cc1C(F)(F)F + Cl: chlorination of the aromatic ring, -29.4, -28.9, 21.2
- FC(F)(F)c1ccncc1C(F)(F)F + C -> Cc1ccncc1C(F)(F)F + FC(F)F: exchange of groups with methane, -2.4, -4.8, 3.5
- FC(F)(F)c1ccncc1C(F)(F)F + C -> Cc1cnccc1C(F)(F)F + FC(F)F: exchange of groups with methane, -1.7, -4.0, 3.0
- FC(F)(F)c1ccncc1C(F)(F)F + O[N+](=O)[O-] -> O=[N+]([O-])c1cc(C(F)(F)F)c(C(F)(F)F)cn1 + O: nitration of the aromatic ring with nitric acid, -25.0, -23.6, 17.3
- FC(F)(F)c1ccncc1C(F)(F)F + ClCl -> FC(F)(F)c1cncc(Cl)c1C(F)(F)F + Cl: chlorination of the aromatic ring, -22.0, -21.0, 15.4
- FC(F)(F)c1ccncc1C1CC1 + O[N+](=O)[O-] -> O=[N+]([O-])c1cc(C(F)(F)F)c(C2CC2)cn1 + O: nitration of the aromatic ring with nitric acid, -27.4, -26.1, 19.1
- FC(F)(F)c1ccncc1C1CC1 + [H][H] -> CCCc1cnccc1C(F)(F)F: opening of the three-membered ring with hydrogen, -36.7, -29.1, 21.3
- FC(F)(F)c1ccncc1C1CC1 + ClCl -> FC(F)(F)c1ccnc(Cl)c1C1CC1 + Cl: chlorination of the aromatic ring, -28.0, -27.2, 20.0
- FC(F)(F)c1ccncc1C1CC1 + ClCl -> FC(F)(F)c1cc(Cl)ncc1C1CC1 + Cl: chlorination of the aromatic ring, -30.0, -29.5, 21.6
- FC(F)(F)c1ccncc1C1CC1 + ClCl -> FC(F)(F)c1ccncc1C1(Cl)CC1 + Cl: chlorination of a saturated carbon, -26.7, -25.9, 19.0
- FC(F)(F)c1ccncc1C1CC1 + ClCl -> FC(F)(F)c1ccncc1C1CC1Cl + Cl: chlorination of a saturated carbon, -27.7, -27.1, 19.8
- FC(F)(F)c1ccncc1C1CC1 + [H][H] -> CC(C)c1cnccc1C(F)(F)F: opening of the three-membered ring with hydrogen, -36.8, -28.9, 21.2
- FC(F)(F)c1ccncc1C1CC1 + C -> Cc1ccncc1C1CC1 + FC(F)F: exchange of groups with methane, 2.3, 0.0, 0.0
- FC(F)(F)c1ccncc1Cc1ccccc1 + C -> Cc1ccccc1 + Cc1cnccc1C(F)(F)F: exchange of groups with methane, 1.5, -1.9, 1.4
- FC(F)(F)c1ccncc1Cc1ccccc1 + O[N+](=O)[O-] -> O=[N+]([O-])c1cncc(Cc2ccccc2)c1C(F)(F)F + O: nitration of the aromatic ring with nitric acid, -18.9, -17.2, 12.6
- FC(F)(F)c1ccncc1Cc1ccccc1 + ClCl -> FC(F)(F)c1ccncc1C(Cl)c1ccccc1 + Cl: chlorination of a saturated carbon, -26.5, -25.7, 18.8
- FC(F)(F)c1ccncc1Cc1ccccc1 + ClCl -> FC(F)(F)c1ccncc1Cc1ccccc1Cl + Cl: chlorination of the aromatic ring, -30.1, -29.1, 21.3
- FC(F)(F)c1ccncc1Cc1ccccc1 + C -> Cc1ccncc1Cc1ccccc1 + FC(F)F: exchange of groups with methane, 1.4, -0.8, 0.6
- FC(F)(F)c1ccncc1Cc1ccccc1 + O[N+](=O)[O-] -> O=[N+]([O-])c1ccc(Cc2cnccc2C(F)(F)F)cc1 + O: nitration of the aromatic ring with nitric acid, -30.3, -28.5, 20.9
- FC(F)(F)c1ccncc1Cc1ccccc1 + ClCl -> FC(F)(F)c1ccnc(Cl)c1Cc1ccccc1 + Cl: chlorination of the aromatic ring, -30.1, -29.0, 21.3
- FC(F)(F)c1cnccc1C1CC1 + [H][H] -> CCCc1ccncc1C(F)(F)F: opening of the three-membered ring with hydrogen, -35.9, -28.4, 20.8
- FC(F)(F)c1cnccc1C1CC1 + O[N+](=O)[O-] -> O=[N+]([O-])c1nccc(C2CC2)c1C(F)(F)F + O: nitration of the aromatic ring with nitric acid, -20.9, -19.3, 14.2
- FC(F)(F)c1cnccc1C1CC1 + ClCl -> FC(F)(F)c1cnccc1C1(Cl)CC1 + Cl: chlorination of a saturated carbon, -25.3, -24.6, 18.0
- FC(F)(F)c1cnccc1C1CC1 + ClCl -> FC(F)(F)c1cnc(Cl)cc1C1CC1 + Cl: chlorination of the aromatic ring, -30.6, -30.1, 22.0
- FC(F)(F)c1cnccc1C1CC1 + ClCl -> FC(F)(F)c1c(C2CC2)ccnc1Cl + Cl: chlorination of the aromatic ring, -23.6, -22.8, 16.7
- FC(F)(F)c1cnccc1C1CC1 + O[N+](=O)[O-] -> O=[N+]([O-])c1cncc(C(F)(F)F)c1C1CC1 + O: nitration of the aromatic ring with nitric acid, -22.5, -21.0, 15.4
- FC(F)(F)c1cnccc1C1CC1 + ClCl -> FC(F)(F)c1cnccc1C1CC1Cl + Cl: chlorination of a saturated carbon, -26.6, -26.1, 19.1
- FC(F)(F)c1cnccc1C1CC1 + [H][H] -> CC(C)c1ccncc1C(F)(F)F: opening of the three-membered ring with hydrogen, -36.3, -28.4, 20.8
- FC(F)(F)c1cnccc1Cc1ccccc1 + O[N+](=O)[O-] -> O=[N+]([O-])c1cc(Cc2ccccc2)c(C(F)(F)F)cn1 + O: nitration of the aromatic ring with nitric acid, -27.3, -25.8, 18.9
- FC(F)(F)c1cnccc1Cc1ccccc1 + ClCl -> FC(F)(F)c1cnccc1C(Cl)c1ccccc1 + Cl: chlorination of a saturated carbon, -26.1, -25.1, 18.4
- FC(F)(F)c1cnccc1Cc1ccccc1 + ClCl -> FC(F)(F)c1cnc(Cl)cc1Cc1ccccc1 + Cl: chlorination of the aromatic ring, -30.2, -29.5, 21.6
- FC(F)(F)c1cnccc1Cc1ccccc1 + ClCl -> FC(F)(F)c1cnccc1Cc1ccccc1Cl + Cl: chlorination of the aromatic ring, -30.0, -28.9, 21.2
- FC(F)(F)c1cnccc1Cc1ccccc1 + C -> Cc1cnccc1Cc1ccccc1 + FC(F)F: exchange of groups with methane, 2.9, 0.8, -0.6
- FC(F)(F)c1cnccc1Cc1ccccc1 + O[N+](=O)[O-] -> O=[N+]([O-])c1cccc(Cc2ccncc2C(F)(F)F)c1 + O: nitration of the aromatic ring with nitric acid, -29.8, -27.9, 20.5
- FC(F)(F)c1cnccc1Cc1ccccc1 + C -> Cc1ccccc1 + Cc1ccncc1C(F)(F)F: exchange of groups with methane, 2.1, -1.4, 1.0